Enthalpies of isomers (computed, isolated molecules, 298.15 K, from a machine-learned potential, ±0.2 kcal/mol)

**C9H14F2N2O**

isomer	relative enthalpy (kcal/mol)
CC(=O)N[C@@]12C[C@@H](F)C[C@H]1CN[C@H]2F	18.7
CC(=O)N[C@@]12C[C@@H](F)C[C@H]1CN[C@@H]2F	12.8
CC(=O)N[C@@]12C[C@@H](F)C[C@@H]1CN[C@@H]2F	0.9
CC(=O)N[C@@]12C[C@@H](F)C[C@@H]1CN[C@H]2F	0.0

**C8H11FO**

isomer	relative enthalpy (kcal/mol)
C=C/C=C\O[C@@H](C=C)CF	1.0
C=C/C=C/O[C@@H](C=C)CF	0.0